# Enthalpies of isomers, computed (gas phase, 298.15 K)

## C9H15NO2 (±0.02 eV)

isomer	enthalpy above the lowest of these (eV)
O=C(NCC1CC1)OCC1CC1	1.199
C#CCNC(=O)OCC(C)(C)C	1.071
CC(=O)[C@H]1CCC[C@@H](C(C)=O)N1	0.000
C#CCOC(=O)NCC(C)(C)C	1.092

## C12H21N5O3S (±0.04 eV)

isomer	enthalpy above the lowest of these (eV)
NN[C@H]1N(C(=O)C/C=C/C=O)[C@@H]2N[C@@H]2C[C@@]1(N)OCCS	2.815
C[C@H](CNN)[C@H]1COC[C@H](NS(=O)(=O)c2ncccn2)C1	2.311
CCN(C(=O)O[C@H](N)N(C)CC)c1ncc(S)nc1OC	0.333
N#C[C@H]1C[C@H](S(N)(=O)=O)[C@@H](NC(=O)[C@H]2CCCNCN2)C1	0.000

## C7H12N2O2 (±0.02 eV)

isomer	enthalpy above the lowest of these (eV)
NC(=O)[C@H](CC1CCC1)N=O	1.591
NC(=O)[C@H]1CCC[C@@H]1/C=N/O	0.000
CO/C(CCO)=N/CCC#N	0.004

## C3H4F3NO (±0.008 eV)

isomer	enthalpy above the lowest of these (eV)
N/C=C/OC(F)(F)F	0.130
N/C=C\OC(F)(F)F	0.000

## C5H5BrO2 (±0.016 eV)

isomer	enthalpy above the lowest of these (eV)
COc1cocc1Br	0.779
C#CCC(=O)OCBr	0.948
C#CCC(=O)[C@H](O)Br	1.104
C=C/C=C(\O)C(=O)Br	0.000
CC(=O)OC=C=CBr	0.877

## C14H13BN4O2 (±0.04 eV)

isomer	enthalpy above the lowest of these (eV)
OB(O)c1nccnc1NCc1nccc2ccccc12	0.000
C[C@H](OB(O)c1ccccc1)c1cnc2ncnnc2c1	1.794

## C7H5FN2O (±0.02 eV)

isomer	enthalpy above the lowest of these (eV)
Oc1nc2ccc(F)cc2[nH]1	0.000
C#Cc1ncnc(F)c1OC	3.045
N#C[C@H]1Nc2ccoc2[C@@H]1F	2.351
Oc1ccc2nc(F)[nH]c2c1	0.263

## C15H14O (±0.011 eV)

isomer	enthalpy above the lowest of these (eV)
C/C(=C/c1ccccc1)Oc1ccccc1	0.000
C/C(=C\c1ccccc1)Oc1ccccc1	0.034